Computed reaction energies (gas phase, 298.15 K, ±2 kJ/mol):

reaction	type	heat of reaction (kJ/mol)	Gibbs energy of reaction (kJ/mol)
CB(C)CC1CCC1 + [H][H] = CCC(C)CB(C)C	opening of the four-membered ring with hydrogen	-145.0	-111.2
NC(O)(C[SiH3])C1CC1 = NC(C[SiH3])=C1CC1 + O	loss of water	89.6	38.2
CC(C)c1c[nH]c2cc(C3CC3)ccc12 + [H][H] = CC(C)c1ccc2c(C(C)C)c[nH]c2c1	opening of the three-membered ring with hydrogen	-154.7	-121.3